**Bond dissociation enthalpies of COC=Cc1cccc(Cc2ccccc2)c1, calculated (gas phase, 298.15 K, machine-learned potential, ±3 kJ/mol)**

bond: radicals formed | bond dissociation enthalpy (kJ/mol)
C-O: [CH3] + [O]C=Cc1cccc(Cc2ccccc2)c1 | 232
C-H: COC=Cc1cccc([CH]c2ccccc2)c1 + [H] | 347
C-C: COC=Cc1c[c]ccc1 + [CH2]c1ccccc1 | 379
C-C: [CH2]c1cccc(C=COC)c1 + [c]1ccccc1 | 379
C-H: [CH2]OC=Cc1cccc(Cc2ccccc2)c1 + [H] | 410
C-O: C[O] + [CH]=Cc1cccc(Cc2ccccc2)c1 | 420
C-H: COC=[C]c1cccc(Cc2ccccc2)c1 + [H] | 439
C-H: CO[C]=Cc1cccc(Cc2ccccc2)c1 + [H] | 453
C-H: COC=Cc1[c]ccc(Cc2ccccc2)c1 + [H] | 468
C-H: COC=Cc1c[c]cc(Cc2ccccc2)c1 + [H] | 470
C-H: COC=Cc1cccc(Cc2c[c]ccc2)c1 + [H] | 470
C-H: COC=Cc1cccc(Cc2[c]cccc2)c1 + [H] | 471
C-H: COC=Cc1cccc(Cc2cc[c]cc2)c1 + [H] | 472
C-H: COC=Cc1cc[c]c(Cc2ccccc2)c1 + [H] | 473
C-H: COC=Cc1[c]c(Cc2ccccc2)ccc1 + [H] | 473
C-C: [CH]=COC + [c]1cccc(Cc2ccccc2)c1 | 489